**Dissociation curves, computed (gas phase, molecules kept rigid in the shapes that they have in contact, zero with the same shapes far apart, ±0.4 kJ/mol)**

**CP(C)/C=N/O and CO (methanol), O···H**

{"distance_angstrom": 1.58, "interaction_energy_kj_per_mol": -7.5}
{"distance_angstrom": 1.78, "interaction_energy_kj_per_mol": -20.5}
{"distance_angstrom": 1.98, "interaction_energy_kj_per_mol": -23.2}
{"distance_angstrom": 2.18, "interaction_energy_kj_per_mol": -21.8}
{"distance_angstrom": 2.38, "interaction_energy_kj_per_mol": -18.9}
{"distance_angstrom": 2.68, "interaction_energy_kj_per_mol": -14.5}
{"distance_angstrom": 2.98, "interaction_energy_kj_per_mol": -10.8}
{"distance_angstrom": 3.48, "interaction_energy_kj_per_mol": -6.6}
{"distance_angstrom": 3.98, "interaction_energy_kj_per_mol": -4.2}
{"distance_angstrom": 4.98, "interaction_energy_kj_per_mol": -1.9}
{"distance_angstrom": 5.98, "interaction_energy_kj_per_mol": -0.9}
{"distance_angstrom": 7.98, "interaction_energy_kj_per_mol": -0.3}

**c1ccc2[nH]ccc2c1 (indole) and S=C=S (carbon disulfide), C···S**

{"distance_angstrom": 3.05, "interaction_energy_kj_per_mol": -8.7}
{"distance_angstrom": 3.25, "interaction_energy_kj_per_mol": -16.1}
{"distance_angstrom": 3.45, "interaction_energy_kj_per_mol": -17.9}
{"distance_angstrom": 3.65, "interaction_energy_kj_per_mol": -16.9}
{"distance_angstrom": 3.85, "interaction_energy_kj_per_mol": -14.9}
{"distance_angstrom": 4.15, "interaction_energy_kj_per_mol": -11.5}
{"distance_angstrom": 4.45, "interaction_energy_kj_per_mol": -8.6}
{"distance_angstrom": 4.95, "interaction_energy_kj_per_mol": -5.1}
{"distance_angstrom": 5.45, "interaction_energy_kj_per_mol": -2.9}
{"distance_angstrom": 6.45, "interaction_energy_kj_per_mol": -1.2}
{"distance_angstrom": 7.45, "interaction_energy_kj_per_mol": -0.5}
{"distance_angstrom": 9.45, "interaction_energy_kj_per_mol": -0.1}

**CP(C)/C=C/Cl and Cc1ccccc1 (toluene), P···C**

{"distance_angstrom": 3.42, "interaction_energy_kj_per_mol": -12.7}
{"distance_angstrom": 3.62, "interaction_energy_kj_per_mol": -20.9}
{"distance_angstrom": 3.82, "interaction_energy_kj_per_mol": -22.8}
{"distance_angstrom": 4.02, "interaction_energy_kj_per_mol": -21.7}
{"distance_angstrom": 4.22, "interaction_energy_kj_per_mol": -19.2}
{"distance_angstrom": 4.52, "interaction_energy_kj_per_mol": -15.0}
{"distance_angstrom": 4.82, "interaction_energy_kj_per_mol": -11.3}
{"distance_angstrom": 5.32, "interaction_energy_kj_per_mol": -6.9}
{"distance_angstrom": 5.82, "interaction_energy_kj_per_mol": -4.2}
{"distance_angstrom": 6.82, "interaction_energy_kj_per_mol": -1.7}
{"distance_angstrom": 7.82, "interaction_energy_kj_per_mol": -0.8}
{"distance_angstrom": 9.82, "interaction_energy_kj_per_mol": -0.2}

**C=C(C)CO and FC(F)F (fluoroform), O···C**

{"distance_angstrom": 2.88, "interaction_energy_kj_per_mol": -8.6}
{"distance_angstrom": 3.08, "interaction_energy_kj_per_mol": -17.8}
{"distance_angstrom": 3.28, "interaction_energy_kj_per_mol": -19.8}
{"distance_angstrom": 3.48, "interaction_energy_kj_per_mol": -18.7}
{"distance_angstrom": 3.68, "interaction_energy_kj_per_mol": -16.5}
{"distance_angstrom": 3.98, "interaction_energy_kj_per_mol": -13.0}
{"distance_angstrom": 4.28, "interaction_energy_kj_per_mol": -10.1}
{"distance_angstrom": 4.78, "interaction_energy_kj_per_mol": -6.6}
{"distance_angstrom": 5.28, "interaction_energy_kj_per_mol": -4.5}
{"distance_angstrom": 6.28, "interaction_energy_kj_per_mol": -2.2}
{"distance_angstrom": 7.28, "interaction_energy_kj_per_mol": -1.3}
{"distance_angstrom": 9.28, "interaction_energy_kj_per_mol": -0.5}